Effects of one substituent, computed (gas phase, 298.15 K, machine-learned potential, ±0.03 eV)

Bond dissociation enthalpy

substituent	molecule	product	bond dissociation enthalpy (eV)
dimethylamino	COCOC(=O)c1cccc(N(C)C)c1	COCOC(=O)c1c[c]cc(N(C)C)c1 + [H]	4.879
amino	COCOC(=O)c1cccc(N)c1	COCOC(=O)c1c[c]cc(N)c1 + [H]	4.891
cyclopropyl	COCOC(=O)c1cccc(C2CC2)c1	COCOC(=O)c1c[c]cc(C2CC2)c1 + [H]	4.891
hydroxymethyl	COCOC(=O)c1cccc(CO)c1	COCOC(=O)c1c[c]cc(CO)c1 + [H]	4.896
methylthio	COCOC(=O)c1cccc(SC)c1	COCOC(=O)c1c[c]cc(SC)c1 + [H]	4.899
hydroxy	COCOC(=O)c1cccc(O)c1	COCOC(=O)c1c[c]cc(O)c1 + [H]	4.902
carbamoyl	COCOC(=O)c1cccc(C(N)=O)c1	COCOC(=O)c1c[c]cc(C(N)=O)c1 + [H]	4.907
acetoxy	COCOC(=O)c1cccc(OC(C)=O)c1	COCOC(=O)c1c[c]cc(OC(C)=O)c1 + [H]	4.910
ethynyl	C#Cc1cccc(C(=O)OCOC)c1	C#Cc1c[c]cc(C(=O)OCOC)c1 + [H]	4.911
methylsulfonyl	COCOC(=O)c1cccc(S(C)(=O)=O)c1	COCOC(=O)c1c[c]cc(S(C)(=O)=O)c1 + [H]	4.923
trifluoromethyl	COCOC(=O)c1cccc(C(F)(F)F)c1	COCOC(=O)c1c[c]cc(C(F)(F)F)c1 + [H]	4.929
nitro	COCOC(=O)c1cccc([N+](=O)[O-])c1	COCOC(=O)c1c[c]cc([N+](=O)[O-])c1 + [H]	4.936

Deprotonation enthalpy

substituent	molecule	product	deprotonation enthalpy (eV)
methylsulfonyl	C#CC(CS(C)(=O)=O)OC(C)=O	C#CC(CS(C)(=O)=O)OC([CH2-])=O	15.439
2-oxopropyl	C#CC(CCC(C)=O)OC(C)=O	C#CC(CCC(C)=O)OC([CH2-])=O	15.633
2-thienyl	C#CC(Cc1cccs1)OC(C)=O	C#CC(Cc1cccs1)OC([CH2-])=O	15.732
phenyl	C#CC(Cc1ccccc1)OC(C)=O	C#CC(Cc1ccccc1)OC([CH2-])=O	15.759
acetoxy	C#CC(COC(C)=O)OC(C)=O	C#CC(COC(C)=O)OC([CH2-])=O	15.784
4-aminophenyl	C#CC(Cc1ccc(N)cc1)OC(C)=O	C#CC(Cc1ccc(N)cc1)OC([CH2-])=O	15.815
H	C#CC(C)OC(C)=O	C#CC(C)OC([CH2-])=O	15.939